Computed conformers (isolated molecules, atoms numbered as in the SMILES, hydrogens last, ±0.4 kJ/mol)

O=C(O[C@H]1CO[C@@H](NO)C1)c1nnsn1:

conformer: shape | energy above the lowest (kJ/mol)
- 1: O1-C2-O3-C4 -9°; C2-O3-C4-C5 180°; O6-C7-N8-O9 60°; C7-N8-O9-H21 -48°; O1-C2-C11-N12 -9° | 0.00
- 2: O1-C2-O3-C4 6°; C2-O3-C4-C5 68°; O6-C7-N8-O9 51°; C7-N8-O9-H21 111°; O1-C2-C11-N12 -163° | 1.96
- 3: O1-C2-O3-C4 4°; C2-O3-C4-C5 80°; O6-C7-N8-O9 -55°; C7-N8-O9-H21 50°; O1-C2-C11-N12 -169°; hydrogen bond O9-H···O6 2.22 Å | 2.14
- 4: O1-C2-O3-C4 4°; C2-O3-C4-C5 79°; O6-C7-N8-O9 -60°; C7-N8-O9-H21 -126°; O1-C2-C11-N12 -173° | 4.06
- 5: O1-C2-O3-C4 1°; C2-O3-C4-C5 171°; O6-C7-N8-O9 58°; C7-N8-O9-H21 130°; O1-C2-C11-N12 -178° | 5.82

OB(O)CSCC(F)F:

- 1: H10-O1-B2-O3 180°; O1-B2-O3-H11 -1°; O1-B2-C4-S5 -17°; B2-C4-S5-C6 -70°; C4-S5-C6-C7 -82° | 0.00
- 2: H10-O1-B2-O3 -180°; O1-B2-O3-H11 178°; O1-B2-C4-S5 -24°; B2-C4-S5-C6 -65°; C4-S5-C6-C7 -79° | 7.99
- 3: H10-O1-B2-O3 180°; O1-B2-O3-H11 179°; O1-B2-C4-S5 -27°; B2-C4-S5-C6 155°; C4-S5-C6-C7 77° | 11.64
- 4: H10-O1-B2-O3 -1°; O1-B2-O3-H11 3°; O1-B2-C4-S5 -81°; B2-C4-S5-C6 75°; C4-S5-C6-C7 87° | 25.35

C1C[C@H]2OCC[C@H]3CNCC[C@]32CNCN1:

- 1: C2 on C3 equatorial; C8 on C7 equatorial; C11 on C12 axial; C13 on C12 equatorial; C6 on C7 axial; C13 on C12 axial; C3 on C12 equatorial | 0.00
- 2: differs in other angles | 27.93

C1C[C@H]2OCC[C@H]3CNCC[C@@]32CNCN1:

conformer: shape; energy above the lowest (kJ/mol)
- 1: differs in other angles; 0.00
- 2: differs in other angles; 2.35
- 3: differs in other angles; 11.91

C1C[C@H]2OCC[C@@H]3CNCC[C@]32CNCN1:

- 1: differs in other angles; 0.00
- 2: differs in other angles; 8.40
- 3: differs in other angles; 12.46
- 4: differs in other angles; 21.72

C1C[C@H]2OCC[C@@H]3CNCC[C@@]32CNCN1:

conformer: shape | energy above the lowest (kJ/mol)
- 1: C2 on C3 axial; C8 on C7 equatorial; C11 on C12 axial; C13 on C12 equatorial; C6 on C7 axial; C13 on C12 axial; C3 on C12 equatorial | 0.00
- 2: C2 on C3 axial; C8 on C7 equatorial; C11 on C12 axial; C13 on C12 equatorial; C6 on C7 axial; C13 on C12 axial; C3 on C12 equatorial | 7.96
- 3: differs in other angles | 28.64